**Calculated conformers of FC(F)c1ncc(/N=C\[C@@H]2CCc3ccccc3O2)[nH]1 (isolated molecules, atoms numbered as in the SMILES, hydrogens last, ±0.1 kcal/mol)**

conformer	shape	energy above the lowest (kcal/mol)
1	F1-C2-C4-N5 -116°; C6-C7-N8-C9 15°; N8-C9-C10-C11 -86°	0.00
2	F1-C2-C4-N5 113°; C6-C7-N8-C9 -28°; N8-C9-C10-C11 -155°	1.10